Reaction thermochemistry (computed, isolated molecules, 298.15 K, from a machine-learned potential, ±0.9 kcal/mol)

reaction: type | ΔH (kcal/mol)
CC(=O)Nc1cccc2cc([N+](=O)[O-])[nH]c12 + ClCl (chlorine) = CC(=O)Nc1cccc2c(Cl)c([N+](=O)[O-])[nH]c12 + Cl (hydrogen chloride): chlorination of the aromatic ring | -24.3
CC(=O)Nc1cccc2cc([N+](=O)[O-])[nH]c12 + ClCl (chlorine) = O=C(CCl)Nc1cccc2cc([N+](=O)[O-])[nH]c12 + Cl (hydrogen chloride): chlorination of a saturated carbon | -26.5